Geometry (calculated, isolated molecules, Å, at the energy minimum)

COCCOC, C4H10O2:

16
COCCOC
H -0.2254 -0.3095 -3.7572
O 0.3326 0.1230 1.7525
H -1.0199 1.0321 0.4784
H 0.9985 -1.2383 -2.8633
H 1.0168 -1.0289 -0.4843
H -1.1635 -0.5369 3.0237
H -1.0135 1.2276 2.8738
H -1.1813 -0.7266 0.6278
H 1.1708 0.5222 -3.0372
C 0.4648 -0.0884 -0.5889
C -0.4540 0.2880 2.9083
C 0.4512 -0.2919 -2.9083
C -0.4598 0.0969 0.5889
O -0.3289 -0.1021 -1.7519
H 1.1931 0.7295 -0.6228
H 0.2187 0.3033 3.7605

Rotational constants (GHz): 18.937, 1.306, 1.260

C=C/C=C/[C@H](O)C1CCC1, C9H14O:

24
C=C/C=C/[C@H](O)C1CCC1
C 0.7377 0.5428 -1.8549
C -0.0769 -1.0841 -0.1354
C -0.6140 -0.0927 3.1732
H -1.6160 0.1447 3.5268
C 0.5522 1.4851 -2.9452
C 1.5569 2.1510 -3.5259
C -0.5923 -1.4360 2.4102
H 2.5787 2.0145 -3.1976
H -1.8806 -0.5651 0.8797
H 1.3812 2.8427 -4.3358
C -0.3102 0.6196 1.8358
H -1.3249 -2.1937 2.6741
O -0.5855 -2.3750 -0.4728
H 0.4016 -1.8845 2.4193
H -0.1760 -2.6442 -1.2977
C -0.8148 -0.6428 1.1045
H 0.7637 0.7438 1.6889
H -0.4644 1.6390 -3.2892
H 0.0907 0.0408 3.9903
C -0.2635 -0.1232 -1.2647
H -0.8061 1.5646 1.6272
H 1.7559 0.3848 -1.5108
H -1.2857 0.0218 -1.6027
H 0.9924 -1.1538 0.1027

Rotational constants (GHz): 2.524, 0.613, 0.519

C=C/C=C\[C@H](O)C1CCC1, C9H14O:

24
C=C/C=C\[C@H](O)C1CCC1
H -1.4315 2.1965 3.7921
H 0.1972 1.5157 4.3394
H -1.5230 -0.3515 -2.2854
C -0.4795 -0.5297 -2.5474
C 0.3934 -0.5862 -1.2754
H 1.1033 0.5952 -3.5579
H -0.3536 1.5837 -3.3609
H -0.9264 -2.7716 0.6410
H 1.5816 -1.5571 1.0897
H -1.3627 0.8115 1.8011
C 0.6992 -0.9304 1.1638
C 0.6575 0.9257 -1.4413
H 1.6533 1.3000 -1.2163
H -1.1490 -0.4668 0.1785
O -0.5995 -2.4271 -0.1930
H 1.3018 -1.1639 -1.4586
C -0.5504 0.7621 2.5144
C -0.2437 -1.0581 0.0088
H 1.3347 -0.1644 2.9963
C -0.5998 1.5334 3.6078
C 0.2398 0.7851 -2.9226
H -0.0741 1.5074 -0.8784
C 0.5559 -0.1423 2.2416
H -0.4246 -1.3672 -3.2371

Rotational constants (GHz): 2.096, 0.734, 0.610

FCOC[SiH3], C2H7FOSi:

12
FCOC[SiH3]
H 2.3461 -0.1511 0.2726
F 1.5566 -0.9467 1.9157
Si -1.7476 0.5672 -0.8108
H 2.0514 -1.9368 0.2468
H -2.6863 -0.4251 -0.2604
H 0.5829 1.2481 -0.2645
C -0.1149 0.4958 0.1208
H -1.5203 0.2986 -2.2417
O 0.4386 -0.8126 -0.0528
H -2.3040 1.9245 -0.6450
H -0.2681 0.7024 1.1825
C 1.6656 -0.9643 0.5367

Rotational constants (GHz): 13.393, 1.583, 1.520

CN(C(=O)O)c1cnccc1Oc1cnnn1C, C10H11N5O3:

29
CN(C(=O)O)c1cnccc1Oc1cnnn1C
H 3.6159 -0.7086 1.4391
N -1.3423 -3.6832 0.7179
H -2.2196 2.2512 1.3538
H -0.2446 -3.1495 -2.2301
C 0.0075 2.3248 -2.2792
H -1.6853 -0.5714 1.6605
C 0.8476 1.2990 -0.2075
H -0.7350 3.0544 -2.5829
C -0.5727 -3.0482 -1.2128
C -1.4128 -1.5828 1.9492
H -0.5275 -1.5510 2.5806
N 2.9766 1.1697 0.9064
H 1.0054 2.7033 -2.4864
H 1.6452 -1.9102 0.5398
C -0.6689 -1.9293 -0.4318
C -1.3312 2.3637 -0.2642
O -1.3609 1.9565 1.0305
N -0.9978 -4.1031 -0.4695
H 2.1166 2.9402 0.2771
N -1.1521 -2.3542 0.7538
O -2.2654 2.9132 -0.7971
C 2.8167 -0.1525 0.9674
C 1.9973 1.8648 0.3253
O -0.4280 -0.6162 -0.6778
H -2.2282 -2.0603 2.4812
N -0.1304 2.1014 -0.8466
C 0.7119 -0.0861 -0.1328
H -0.1490 1.3982 -2.8329
C 1.7111 -0.8340 0.4692

Rotational constants (GHz): 0.627, 0.337, 0.276

CSc1cccc(/C=C/C(F)(F)F)c1, C10H9F3S:

23
CSc1cccc(/C=C/C(F)(F)F)c1
C 0.7561 -1.1323 1.2098
H 1.4227 -1.2630 2.0533
C -2.3647 0.9955 -2.3849
H 0.8128 3.7636 -0.9163
H -3.0844 1.2962 -3.1420
H 2.4759 3.1160 0.7827
H -0.9716 -0.1227 -0.6410
H -2.9000 0.7058 -1.4835
C -0.2110 0.5837 -0.3454
F 0.5642 -4.4563 0.6150
C -0.1890 1.8580 -0.8974
C 1.7000 1.1278 1.0222
C 0.7386 0.2068 0.6138
C 0.1278 -3.5135 1.4643
H -1.7788 0.1611 -2.7642
S -1.3334 2.4360 -2.0988
F 0.9452 -3.5236 2.5197
C 0.7931 2.7713 -0.4863
H 2.4293 0.8423 1.7679
H -0.6257 -2.1565 -0.0470
F -1.0789 -3.9162 1.8914
C 0.0462 -2.1848 0.7991
C 1.7256 2.4049 0.4676

Rotational constants (GHz): 1.067, 0.264, 0.220